Relaxed molecules: calculated positions (Å); atoms in the order of the SMILES, hydrogens last

**OB(O)OCC1CCC1**

Angles: O1–B2–O3 117°, O1–B2–O4 125°, O3–B2–O4 119°, B2–O4–C5 121°, O4–C5–C6 110°, C5–C6–C7 119°, C5–C6–C9 119°, C7–C6–C9 88°, C6–C7–C8 88°, C7–C8–C9 88°, C6–C9–C8 88°

atom	x (Å)	y (Å)	z (Å)
O1	2.984	-0.209	1.972
B2	1.741	0.350	2.036
O3	1.446	1.054	3.163
O4	0.789	0.250	1.055
C5	1.048	-0.464	-0.144
C6	-0.175	-0.440	-1.024
C7	-0.836	0.918	-1.349
C8	-2.210	0.220	-1.242
C9	-1.526	-0.909	-0.439
H10	3.152	-0.694	1.166
H11	0.560	1.414	3.125
H12	1.309	-1.501	0.091
H13	1.891	-0.006	-0.671
H14	0.051	-0.983	-1.944
H15	-0.576	1.397	-2.291
H16	-0.684	1.618	-0.529
H17	-3.017	0.765	-0.758
H18	-2.553	-0.134	-2.212
H19	-1.833	-1.935	-0.631
H20	-1.564	-0.711	0.630

**COO[C@H]1C[C@H](c2ccccc2)CO1**

Angles: C1–O2–O3 106°, O2–O3–C4 107°, O3–C4–C5 106°, O3–C4–O14 113°, C5–C4–O14 106°, C4–C5–C6 105°, C5–C6–C7 113°, C5–C6–C13 102°, C7–C6–C13 113°, C6–C7–C8 121°, C6–C7–C12 121°, C8–C7–C12 119°, C7–C8–C9 121°, C8–C9–C10 120°, C9–C10–C11 120°, C10–C11–C12 120°, C7–C12–C11 121°, C6–C13–O14 106°, C4–O14–C13 107°

C6 [C@H]: H21, C7, C13 anticlockwise seen from C5

atom	x (Å)	y (Å)	z (Å)
C1	0.826	2.920	-3.383
O2	1.451	3.193	-2.143
O3	0.505	2.796	-1.116
C4	1.045	1.650	-0.492
C5	0.122	1.352	0.687
C6	-0.785	0.200	0.190
C7	-0.635	-1.055	1.013
C8	-1.688	-1.521	1.794
C9	-1.551	-2.673	2.564
C10	-0.353	-3.375	2.558
C11	0.706	-2.919	1.778
C12	0.567	-1.768	1.013
C13	-0.330	0.024	-1.267
O14	1.007	0.522	-1.318
H15	-0.124	3.446	-3.458
H16	0.684	1.849	-3.521
H17	1.519	3.304	-4.128
H18	2.087	1.838	-0.248
H19	0.710	1.039	1.546
H20	-0.444	2.240	0.960
H21	-1.831	0.506	0.215
H22	-2.626	-0.979	1.801
H23	-2.381	-3.021	3.164
H24	-0.244	-4.271	3.151
H25	1.641	-3.462	1.765
H26	1.393	-1.419	0.406
H27	-0.966	0.600	-1.943
H28	-0.305	-1.014	-1.588

**CSC/C=C/CN=[N+]=[N-]**

Angles: C1–S2–C3 99°, S2–C3–C4 112°, C3–C4–C5 124°, C4–C5–C6 123°, C5–C6–N7 112°, C6–N7–N8 113°, N7–N8–N9 175°

C4=C5 E: C3 and C6 on opposite sides

atom	x (Å)	y (Å)	z (Å)
C1	2.541	-1.346	-0.608
S2	1.411	-1.591	-1.988
C3	-0.165	-1.385	-1.115
C4	-0.356	0.009	-0.625
C5	-0.388	0.350	0.665
C6	-0.588	1.753	1.135
N7	-1.888	1.925	1.831
N8	-2.856	1.657	1.114
N9	-3.808	1.433	0.540
H10	3.548	-1.417	-1.011
H11	2.402	-0.364	-0.162
H12	2.402	-2.119	0.144
H13	-0.220	-2.103	-0.295
H14	-0.925	-1.648	-1.850
H15	-0.431	0.780	-1.385
H16	-0.314	-0.416	1.429
H17	-0.519	2.450	0.298
H18	0.154	2.035	1.877

**FC(F)(F)OC(=S)COc1ccccc1**

Angles: F1–C2–F3 109°, F1–C2–F4 109°, F1–C2–O5 106°, F3–C2–F4 109°, F3–C2–O5 112°, F4–C2–O5 112°, C2–O5–C6 121°, O5–C6–S7 128°, O5–C6–C8 109°, S7–C6–C8 123°, C6–C8–O9 115°, C8–O9–C10 117°, O9–C10–C11 115°, O9–C10–C15 124°, C11–C10–C15 120°, C10–C11–C12 120°, C11–C12–C13 121°, C12–C13–C14 119°, C13–C14–C15 121°, C10–C15–C14 119°

atom	x (Å)	y (Å)	z (Å)
F1	2.082	-1.314	-2.771
C2	0.800	-1.049	-2.921
F3	0.565	-0.815	-4.201
F4	0.099	-2.099	-2.537
O5	0.548	0.054	-2.140
C6	-0.702	0.579	-2.036
S7	-2.034	0.126	-2.820
C8	-0.652	1.763	-1.089
O9	0.343	1.682	-0.106
C10	0.174	0.746	0.880
C11	1.212	0.667	1.808
C12	1.136	-0.246	2.847
C13	0.031	-1.087	2.971
C14	-0.994	-1.001	2.042
C15	-0.934	-0.086	0.990
H16	-0.404	2.641	-1.687
H17	-1.647	1.902	-0.667
H18	2.061	1.324	1.692
H19	1.943	-0.302	3.563
H20	-0.024	-1.798	3.781
H21	-1.856	-1.648	2.122
H22	-1.748	-0.043	0.282

**C=CC[C@H]1C(=O)NC(=O)[C@@H]1SC**

Angles: C1–C2–C3 124°, C2–C3–C4 111°, C3–C4–C5 110°, C3–C4–C10 114°, C5–C4–C10 105°, C4–C5–O6 127°, C4–C5–N7 108°, O6–C5–N7 125°, C5–N7–C8 114°, N7–C8–O9 125°, N7–C8–C10 107°, O9–C8–C10 128°, C4–C10–C8 105°, C4–C10–S11 109°, C8–C10–S11 110°, C10–S11–C12 101°

atom	x (Å)	y (Å)	z (Å)
C1	3.140	0.004	0.228
C2	2.212	0.617	0.960
C3	1.162	1.521	0.400
C4	-0.245	0.954	0.626
C5	-1.286	1.936	0.111
O6	-1.481	3.059	0.499
N7	-1.959	1.322	-0.931
C8	-1.534	0.036	-1.209
O9	-1.924	-0.639	-2.128
C10	-0.514	-0.342	-0.147
S11	-1.212	-1.576	0.978
C12	-1.339	-2.998	-0.119
H13	3.872	-0.649	0.680
H14	3.196	0.150	-0.844
H15	2.181	0.448	2.031
H16	1.203	2.503	0.875
H17	1.329	1.667	-0.671
H18	-0.409	0.825	1.697
H19	-2.674	1.788	-1.467
H20	0.382	-0.748	-0.615
H21	-0.358	-3.268	-0.504
H22	-2.019	-2.795	-0.940
H23	-1.724	-3.814	0.489

**CC(=O)C(=O)C(=O)c1ccc([N+](=O)[O-])cc1**

Angles: C1–C2–O3 126°, C1–C2–C4 117°, O3–C2–C4 117°, C2–C4–O5 122°, C2–C4–C6 115°, O5–C4–C6 122°, C4–C6–O7 116°, C4–C6–C8 121°, O7–C6–C8 124°, C6–C8–C9 118°, C6–C8–C16 122°, C9–C8–C16 120°, C8–C9–C10 120°, C9–C10–C11 118°, C10–C11–N12 119°, C10–C11–C15 123°, N12–C11–C15 118°, C11–N12–O13 117°, C11–N12–O14 117°, O13–N12–O14 125°, C11–C15–C16 118°, C8–C16–C15 120°

atom	x (Å)	y (Å)	z (Å)
C1	1.868	2.406	-3.486
C2	0.806	1.706	-2.706
O3	-0.264	1.345	-3.137
C4	1.128	1.336	-1.256
O5	2.250	1.083	-0.888
C6	-0.060	1.353	-0.295
O7	-0.666	2.401	-0.232
C8	-0.367	0.175	0.551
C9	-1.411	0.285	1.472
C10	-1.751	-0.794	2.270
C11	-1.032	-1.973	2.121
N12	-1.389	-3.128	2.962
O13	-0.753	-4.157	2.805
O14	-2.298	-2.979	3.764
C15	0.005	-2.112	1.214
C16	0.339	-1.021	0.423
H17	2.809	1.864	-3.398
H18	2.028	3.396	-3.059
H19	1.566	2.492	-4.525
H20	-1.944	1.221	1.548
H21	-2.550	-0.744	2.991
H22	0.530	-3.051	1.141
H23	1.153	-1.105	-0.283